# Electron affinities of radicals (calculated, isolated molecules, 298.15 K, ±2 kJ/mol)

radical,anion,electron affinity (kJ/mol)
C[Si](C)(C)C1C(=O)[N]C(=O)C1Cl,C[Si](C)(C)C1C(=O)[N-]C(=O)C1Cl,424.4
C[Si](C)(C)C1[C](Cl)C(=O)NC1=O,C[Si](C)(C)C1C(=O)NC(=O)[C-]1Cl,215.3
[CH2]S(=O)(=O)c1cccc(CC2CO2)c1,[CH2-]S(=O)(=O)c1cccc(CC2CO2)c1,236.9
[C]#CC1CC(F)OC1=O,[C-]#CC1CC(F)OC1=O,339.8
C#C[C]1CC(F)OC1=O,C#C[C-]1CC(F)OC1=O,230.8
[C]#CCc1ccc(C#CC)s1,[C-]#CCc1ccc(C#CC)s1,311.1
FC(F)CC([S])=S,FC(F)CC(=S)[S-],300.6
C[N]C(=O)CF,C[N-]C(=O)CF,277.6
CNC(=O)[CH]F,CNC(=O)[CH-]F,131.4
N#C[CH]C(=S)OCF,N#C[CH-]C(=S)OCF,318.5
COC(=O)[CH]CC(=O)O,COC(=O)[CH-]CC(=O)O,244.8
COC(=O)C[CH]C(=O)O,COC(=O)C[CH-]C(=O)O,181.5
COC(=O)CCC([O])=O,COC(=O)CCC(=O)[O-],344.0
N#C[CH]C1CCO1,N#C[CH-]C1CCO1,193.6